## Conformers of C[C@H](c1cc([N+](=O)[O-])c[nH]1)c1cc(NOC#N)ccc1O (calculated, isolated molecules, atoms numbered as in the SMILES, hydrogens last, ±0.1 kcal/mol)

conformer,shape,ΔE (kcal/mol)
1,C1-C2-C3-C4 4°; C4-C5-N6-O7 180°; C1-C2-C11-C12 -105°; C12-C13-N14-O15 91°; C13-N14-O15-C16 -90°,0.00
2,C1-C2-C3-C4 -11°; C4-C5-N6-O7 179°; C1-C2-C11-C12 28°; C12-C13-N14-O15 93°; C13-N14-O15-C16 98°,0.94
3,C1-C2-C3-C4 7°; C4-C5-N6-O7 0°; C1-C2-C11-C12 -105°; C12-C13-N14-O15 91°; C13-N14-O15-C16 98°,1.04
4,C1-C2-C3-C4 -11°; C4-C5-N6-O7 1°; C1-C2-C11-C12 25°; C12-C13-N14-O15 80°; C13-N14-O15-C16 -105°,1.30
5,C1-C2-C3-C4 113°; C4-C5-N6-O7 -180°; C1-C2-C11-C12 -123°; C12-C13-N14-O15 -95°; C13-N14-O15-C16 -100°,1.95